## Isomers, computed (gas phase, 298.15 K)

### C7H10ClN (±0.008 eV)

isomer: relative enthalpy (eV)
CC#C/C(CCCl)=N\C: 0.000
CC#C/C(CCCl)=N/C: 0.167

### C5H8N2O2 (±0.018 eV)

CC(=O)O[C@@H](C#N)CN: 0.000
C/N=C(/C=O)CC(N)=O: 0.051
C/N=C(\CC=O)C(N)=O: 0.073
COC(=O)[C@@H](C#N)CN: 0.106
CO[C@@H](C#N)CC(N)=O: 0.112
NC(=O)C/C=N/CC=O: 0.153
NC(=O)C/N=C/CC=O: 0.171
N#CCCCC[N+](=O)[O-]: 2.575
N#CCCCCON=O: 2.662
CCC[C@@H](C#N)[N+](=O)[O-]: 2.885
C=CC/C=N/C[N+](=O)[O-]: 3.803
C=CC/N=C/C[N+](=O)[O-]: 3.836

### C5H7N5O2 (±0.01 eV)

CC(=O)O/N=C(/C)c1nnn[nH]1: 0.000
CC(=O)O/N=C(\C)c1nnn[nH]1: 0.008

### C7H15N3O2 (±0.02 eV)

CON1CCN(NC(C)=O)CC1: 0.000
CCN1CCCCN[C@@H]1[N+](=O)[O-]: 0.498

### C7H8ClNS (±0.009 eV)

ClCC/N=C/c1cccs1: 0.000
ClCC/N=C\c1cccs1: 0.213

### C18H27NO (±0.013 eV)

c1ccc2c(c1)CCN[C@@H]2CCC[C@H]1CCCCOC1: 0.000
c1ccc2c(c1)CCN[C@@H]2CCC[C@@H]1CCCCOC1: 0.106

### C2H3ClFN (±0.011 eV)

N=C(Cl)CF: 0.000
F/C=N\CCl: 0.176

### C5H10N3OP (±0.02 eV)

CP(C)c1nnc(CO)[nH]1: 0.000
C[P@@](CCO)n1cnnc1: 0.093
CNc1nnc(P(C)C)o1: 0.293
CP(C)NCc1ncon1: 0.490
COc1cnn(P(C)C)n1: 0.559
CN(c1cnno1)P(C)C: 1.146
CNC[P@@](C)c1cnno1: 1.777